## Geometry (calculated, isolated molecules, Å, at the energy minimum)

### C=C[C@H](CCl)S/C=C/[Si](C)(C)C, C9H17ClSSi

Rotational constants (GHz): 1.038, 0.254, 0.246

29
C9H17ClSSi
H 1.0945 1.1613 -1.9946
C 0.0521 -3.0562 1.6592
C -2.1637 2.0838 -2.3322
H -1.5965 2.5523 -3.1380
H 1.8991 -0.9237 1.7929
C 0.6014 -0.4032 -0.7135
Cl 3.1841 -2.6079 2.8228
H 3.5130 -1.0704 1.0841
H -1.4729 0.8365 1.4239
H -2.9389 1.5917 0.8062
C 0.3778 0.8011 -1.2588
S 1.9154 -1.4593 -1.1947
H -3.0203 2.7233 -2.1132
C -2.0742 0.9878 0.5262
H -1.3508 4.1627 0.0243
H 2.8739 -3.2021 0.0103
H 0.1009 3.4094 0.6884
H -0.0681 -0.8296 0.0268
H 0.5379 -3.9299 -0.1771
H -2.5399 1.1290 -2.7011
H 0.3080 -2.3788 2.4617
H -2.4427 0.0149 0.1980
C 0.8319 -3.2270 0.5927
H 0.0977 4.0118 -0.9681
Si -1.0987 1.8455 -0.8161
C -0.5076 3.5111 -0.2109
C 2.1029 -2.4888 0.3079
C 2.6460 -1.6241 1.4278
H -0.8623 -3.6212 1.7652

### C=C[C@H](CCl)S/C=C\[Si](C)(C)C, C9H17ClSSi

Rotational constants (GHz): 1.174, 0.271, 0.254

29
C9H17ClSSi
H 1.7533 -2.0930 -1.2271
H -3.0978 -2.5222 -1.3535
H -1.7429 -0.0242 -2.5514
Cl 0.8155 4.6636 0.5770
H -1.8270 -1.2578 1.0275
H 0.9769 -3.3092 -2.2415
C 1.5506 2.0842 2.5054
C 0.5264 2.9177 0.3117
H 0.9790 -3.4938 -0.4860
C 1.5690 2.0667 1.0084
C -0.7859 -0.5472 -2.5605
H 0.5654 2.7550 -0.7601
C 0.6081 2.6375 3.2670
H -2.0877 -3.5409 -2.3776
S 1.4382 0.3473 0.3925
C -2.1371 -3.0363 -1.4116
H 2.5588 2.3657 0.6576
H 0.6703 2.5810 4.3437
H -0.4758 2.6952 0.6682
C 0.8999 -2.7681 -1.2964
H -2.1197 -3.8022 -0.6348
H -0.2288 3.1795 2.8499
H 0.0057 0.1909 -2.4292
C -0.1240 -0.1205 1.0433
C -0.9363 -1.0116 0.4538
H -0.3532 0.3222 2.0074
H -0.6616 -1.0057 -3.5431
H 2.3787 1.5648 2.9720
Si -0.7183 -1.8388 -1.2125

### CN(C)[C@H]1N[C@@H]1C1CCC1, C8H16N2

Rotational constants (GHz): 3.428, 0.642, 0.624

26
C8H16N2
H 2.3350 -1.5110 0.3580
H 0.5391 -0.0084 -1.3236
H -2.9360 -0.5964 -2.6182
C 1.9767 -0.7023 0.9921
H 0.9126 0.8887 2.8075
C -1.2321 1.4038 -2.7511
H -1.3007 -1.2788 -2.6819
H 0.1255 -1.7406 1.4786
H 2.2326 0.2586 0.5478
H -2.2455 -1.3599 -1.1796
H 3.1909 -0.1362 2.8195
H 0.4057 -0.5835 3.6724
H -0.8334 2.3552 -2.4046
N -1.5159 0.5488 -1.6075
H 2.4658 -1.7543 2.8491
C -0.3407 0.3838 -0.8093
C 0.4875 -0.7122 1.4044
H -0.5011 0.9504 -3.4364
C 2.3427 -0.7326 2.4923
H -1.5243 0.0718 0.9729
C -0.4965 0.1075 0.6282
H -0.8153 2.0691 0.1796
C -2.0209 -0.7423 -2.0467
N -0.0257 1.4313 0.1626
H -2.1517 1.5907 -3.3027
C 0.9259 -0.2009 2.7966

### CN(C)[C@@H]1[C@H]2C=C[C@H]21, C7H11N

Rotational constants (GHz): 4.980, 1.423, 1.212

19
C7H11N
C 1.0029 2.4576 0.4095
C 0.0508 0.2670 -0.1572
H 1.3505 0.5147 1.6817
C -0.6527 1.2447 0.7591
N -0.1697 -1.1183 0.1128
C 0.8492 1.0289 0.8784
H 1.8641 3.0280 0.0940
H 1.1119 -1.8537 -1.4200
H -2.2337 -0.9780 -0.1667
H 1.8681 -1.5691 0.1611
C -0.3256 2.6485 0.3038
H -1.3515 -1.5014 -1.6161
C -1.3963 -1.5760 -0.5193
H 0.1758 0.5570 -1.2052
H 0.7967 -2.9582 -0.0672
H -1.3957 0.9101 1.4643
H -1.5737 -2.6169 -0.2542
H -0.9333 3.4303 -0.1272
C 0.9622 -1.9151 -0.3315